Geometry and vibrations (calculated, isolated molecules, Å, at the energy minimum)

C[S@@](=O)[C@@H]1C[C@@H]1/C=C\CN, C7H13NOS

23
C[S@@](=O)[C@@H]1C[C@@H]1/C=C\CN C7H13NOS
H -1.553 -0.429 -1.668
H 1.012 -1.220 0.800
S -1.314 -1.456 1.334
H 0.532 -0.492 -2.771
H 0.675 -1.073 2.563
C 0.445 -1.611 1.645
C -0.748 0.183 -1.278
C -1.333 0.319 1.254
H 2.876 -0.783 -1.714
N 2.656 -0.124 -0.977
H -0.970 0.790 2.159
C -1.063 0.996 -0.079
O -2.006 -1.844 2.586
H -2.868 1.874 0.900
H -0.531 1.932 0.012
H 1.462 1.542 -0.648
C -2.450 0.965 0.496
C 0.435 0.143 -1.897
H 2.057 1.458 -2.302
H 0.644 -2.672 1.779
H -3.159 0.304 0.015
H 3.524 0.340 -0.741
C 1.678 0.858 -1.467

Frequencies (harmonic, cm-1): 33, 54, 80, 114, 136, 212, 241, 257, 264, 293, 302, 362, 402, 433, 578, 585, 686, 719, 772, 822, 846, 855, 925, 952, 955, 960, 992, 1013, 1037, 1073, 1077, 1078, 1112, 1117, 1140, 1210, 1219, 1288, 1303, 1314, 1341, 1350, 1416, 1463, 1466, 1476, 1491, 1521, 1656, 1710, 2991, 3032, 3096, 3138, 3139, 3142, 3152, 3155, 3167, 3180, 3237, 3492, 3578
Zero-point energy: 510 kJ/mol
Entropy at 298.15 K (vibrations below 60 cm^-1 counted as 60): 448.0 J/(mol K)
Rotational constants (GHz): 1.761, 0.734, 0.581

C[S@@](=O)[C@@H]1C[C@H]1/C=C\CN, C7H13NOS

23
C[S@@](=O)[C@@H]1C[C@H]1/C=C\CN C7H13NOS
H -0.900 -1.955 1.275
H 2.688 -1.468 -1.635
H 2.153 1.288 -0.370
H 4.607 1.291 -0.321
H 0.321 0.755 0.450
C -0.938 -0.881 1.165
H 0.564 -2.088 -0.807
H -4.317 -0.229 -0.234
C 2.781 0.601 -0.943
C 0.914 -1.079 -0.615
H -3.753 -0.034 1.460
H -1.809 -1.015 -0.896
C -0.008 -0.235 0.167
H 2.914 1.042 -1.933
H 4.035 0.063 0.576
S -2.406 1.192 -0.062
C -1.484 -0.339 -0.116
C -3.945 0.469 0.515
C 2.112 -0.728 -1.094
H -4.651 1.283 0.652
N 4.117 0.408 -0.372
O -1.854 1.966 1.078
H -1.142 -0.308 2.059

Frequencies (harmonic, cm-1): 31, 41, 58, 118, 152, 198, 211, 232, 262, 318, 334, 362, 380, 493, 521, 608, 663, 699, 762, 849, 862, 894, 917, 927, 946, 960, 984, 999, 1035, 1071, 1077, 1097, 1110, 1126, 1171, 1193, 1218, 1265, 1276, 1325, 1329, 1362, 1410, 1454, 1463, 1470, 1482, 1515, 1658, 1716, 3021, 3042, 3060, 3132, 3138, 3147, 3159, 3168, 3169, 3185, 3237, 3502, 3590
Zero-point energy: 509 kJ/mol
Entropy at 298.15 K (vibrations below 60 cm^-1 counted as 60): 451.6 J/(mol K)
Rotational constants (GHz): 2.665, 0.476, 0.442